Bonds broken and formed (calculated, gas phase, 298.15 K, bond dissociation enthalpies in kcal/mol, ±0.5 kcal/mol):

COC(N)C(=O)OCBr + CCl (chloromethane) → CBr (bromomethane) + COC(N)C(=O)OCCl
Broken: Br-C in COC(N)C(=O)OCBr 68.4, C-Cl in CCl (chloromethane) 83.6
Formed: Br-C in CBr (bromomethane) 70.2, C-Cl in COC(N)C(=O)OCCl 82.7
ΔH = 152.0 - 152.9 = -0.9 kcal/mol

COC(N)C(=O)OCC(F)(F)F + F (hydrogen fluoride) → NC(F)C(=O)OCC(F)(F)F + CO (methanol)
Broken: C-O in COC(N)C(=O)OCC(F)(F)F 68.0, F-H in F (hydrogen fluoride) 136.3
Formed: C-F in NC(F)C(=O)OCC(F)(F)F 96.3, O-H in CO (methanol) 104.7
ΔH = 204.3 - 201.0 = 3.3 kcal/mol